# Calculated acidities (isolated molecules, 298.15 K, ±0.5 kcal/mol)

## N#CNC12NCCCCC1CCC2OC(F)(F)F

{"ion_formed": "N#C[N-]C12NCCCCC1CCC2OC(F)(F)F", "atom": "N", "deprotonation_enthalpy_kcal_per_mol": 339.5}

## N#CNCc1nnns1

{"ion_formed": "N#C[N-]Cc1nnns1", "atom": "N", "deprotonation_enthalpy_kcal_per_mol": 327.1}

## N#CNNc1nnon1

{"ion_formed": "N#CN[N-]c1nnon1", "atom": "N", "deprotonation_enthalpy_kcal_per_mol": 325.2}
{"ion_formed": "N#C[N-]Nc1nnon1", "atom": "N", "deprotonation_enthalpy_kcal_per_mol": 328.0}

## N#CNS(=O)(=O)C1CC1

{"ion_formed": "N#C[N-]S(=O)(=O)C1CC1", "atom": "N", "deprotonation_enthalpy_kcal_per_mol": 313.8}
{"ion_formed": "N#CNS(=O)(=O)[C-]1CC1", "atom": "C", "deprotonation_enthalpy_kcal_per_mol": 356.1}

## N#CNc1cc(OC(=O)c2ccccc2)ccc1B(O)O

{"ion_formed": "N#CNc1cc(OC(=O)c2ccccc2)ccc1B([O-])O", "atom": "O", "deprotonation_enthalpy_kcal_per_mol": 334.4}
{"ion_formed": "N#C[N-]c1cc(OC(=O)c2ccccc2)ccc1B(O)O", "atom": "N", "deprotonation_enthalpy_kcal_per_mol": 336.4}

## N#CNc1nc[nH]n1

{"ion_formed": "N#CNc1nc[n-]n1", "atom": "N", "deprotonation_enthalpy_kcal_per_mol": 332.1}
{"ion_formed": "N#C[N-]c1nc[nH]n1", "atom": "N", "deprotonation_enthalpy_kcal_per_mol": 334.0}

## N#COCC(Nc1cnc[nH]1)C1CC1CSc1ccccc1

{"ion_formed": "N#COCC(Nc1cnc[n-]1)C1CC1CSc1ccccc1", "atom": "N", "deprotonation_enthalpy_kcal_per_mol": 338.7}
{"ion_formed": "N#COCC([N-]c1cnc[nH]1)C1CC1CSc1ccccc1", "atom": "N", "deprotonation_enthalpy_kcal_per_mol": 346.8}

## N#COCC1CCCNC1

{"ion_formed": "N#COCC1CCC[N-]C1", "atom": "N", "deprotonation_enthalpy_kcal_per_mol": 379.4}

## N#COCc1cn(C#N)c(CO)c1C(=O)c1ccccc1

{"ion_formed": "N#COCc1cn(C#N)c(C[O-])c1C(=O)c1ccccc1", "atom": "O", "deprotonation_enthalpy_kcal_per_mol": 347.8}